Conformers (calculated, isolated molecules, atoms numbered as in the SMILES, hydrogens last, machine-learned potential, ±0.1 kcal/mol)

O=[N+]([O-])CNc1cccc(C(F)(F)F)c1

{"conformer": "1", "shape": "O1-N2-C4-N5 -27°; N2-C4-N5-C6 -66°; C4-N5-C6-C7 -9°; C9-C10-C11-F12 -157°", "relative_energy_kcal_per_mol": 0.00}
{"conformer": "2", "shape": "O1-N2-C4-N5 -28°; N2-C4-N5-C6 -66°; C4-N5-C6-C7 -11°; C9-C10-C11-F12 28°", "relative_energy_kcal_per_mol": 0.00}
{"conformer": "3", "shape": "O1-N2-C4-N5 27°; N2-C4-N5-C6 67°; C4-N5-C6-C7 -169°; C9-C10-C11-F12 -1°", "relative_energy_kcal_per_mol": 0.12}
{"conformer": "4", "shape": "O1-N2-C4-N5 155°; N2-C4-N5-C6 -65°; C4-N5-C6-C7 168°; C9-C10-C11-F12 -87°", "relative_energy_kcal_per_mol": 0.16}

C=C(C)CC(=O)SCC#CC

{"conformer": "1", "shape": "C1-C2-C4-C5 -106°; C2-C4-C5-O6 -75°; C4-C5-S7-C8 -177°; C5-S7-C8-C9 180°", "relative_energy_kcal_per_mol": 0.00}
{"conformer": "2", "shape": "C1-C2-C4-C5 -111°; C2-C4-C5-O6 -79°; C4-C5-S7-C8 -177°; C5-S7-C8-C9 179°", "relative_energy_kcal_per_mol": 0.02}
{"conformer": "3", "shape": "C1-C2-C4-C5 -117°; C2-C4-C5-O6 29°; C4-C5-S7-C8 -176°; C5-S7-C8-C9 179°", "relative_energy_kcal_per_mol": 0.56}
{"conformer": "4", "shape": "C1-C2-C4-C5 -114°; C2-C4-C5-O6 12°; C4-C5-S7-C8 -177°; C5-S7-C8-C9 177°", "relative_energy_kcal_per_mol": 0.63}